**Computed conformers (gas phase, atoms numbered as in the SMILES, hydrogens last, from a machine-learned potential, ±0.1 kcal/mol)**

CC(=O)C/C=C/Oc1ccccc1

conformer: shape | ΔE (kcal/mol)
1: C1-C2-C4-C5 -80°; C2-C4-C5-C6 114°; C5-C6-O7-C8 -149°; C6-O7-C8-C9 26° | 0.00
2: C1-C2-C4-C5 -179°; C2-C4-C5-C6 126°; C5-C6-O7-C8 147°; C6-O7-C8-C9 155° | 0.13
3: C1-C2-C4-C5 -179°; C2-C4-C5-C6 117°; C5-C6-O7-C8 13°; C6-O7-C8-C9 55° | 0.51
4: C1-C2-C4-C5 -69°; C2-C4-C5-C6 116°; C5-C6-O7-C8 2°; C6-O7-C8-C9 -94° | 0.59

CC(=O)C/C=C\Oc1ccccc1

1: C1-C2-C4-C5 -81°; C2-C4-C5-C6 100°; C5-C6-O7-C8 152°; C6-O7-C8-C9 -29° | 0.00
2: C1-C2-C4-C5 -79°; C2-C4-C5-C6 100°; C5-C6-O7-C8 -149°; C6-O7-C8-C9 -155° | 0.14
3: C1-C2-C4-C5 -81°; C2-C4-C5-C6 104°; C5-C6-O7-C8 -154°; C6-O7-C8-C9 -151° | 0.18
4: C1-C2-C4-C5 -172°; C2-C4-C5-C6 128°; C5-C6-O7-C8 151°; C6-O7-C8-C9 155° | 0.58

CC(=O)C/C=C\S

1: C1-C2-C4-C5 78°; C2-C4-C5-C6 78°; C5-C6-S7-H15 -18° | 0.00
2: C1-C2-C4-C5 -80°; C2-C4-C5-C6 105°; C5-C6-S7-H15 167° | 0.47
3: C1-C2-C4-C5 -172°; C2-C4-C5-C6 152°; C5-C6-S7-H15 -160° | 0.61

CC(=O)C/C=C/S(C)(=O)=O

1: C1-C2-C4-C5 171°; C2-C4-C5-C6 118°; C5-C6-S7-C8 106° | 0.00
2: C1-C2-C4-C5 77°; C2-C4-C5-C6 111°; C5-C6-S7-C8 114° | 0.63
3: C1-C2-C4-C5 78°; C2-C4-C5-C6 -117°; C5-C6-S7-C8 113° | 0.67
4: C1-C2-C4-C5 83°; C2-C4-C5-C6 -116°; C5-C6-S7-C8 112° | 0.69
5: C1-C2-C4-C5 -164°; C2-C4-C5-C6 11°; C5-C6-S7-C8 117° | 0.77